# Calculated reaction energies (gas phase, 298.15 K, from a machine-learned potential, ±2 kJ/mol)

reaction                                                               type                                                 reaction enthalpy (kJ/mol)
CSCO[SiH3] + chlorine, ClCl -> CSC(Cl)O[SiH3] + hydrogen chloride, Cl  chlorination of a saturated carbon                   -130
CSCO[SiH3] + hydrogen peroxide, OO -> CS(=O)CO[SiH3] + water, O        oxidation of the sulfur atom with hydrogen peroxide  -222